Relaxed molecules, calculated positions (Å). Atoms in the order of the SMILES, hydrogens last

| atom | x (Å) | y (Å) | z (Å) |
| --- | --- | --- | --- |
| C1 | -1.924 | 0.709 | -3.796 |
| C2 | -1.318 | 0.310 | -2.533 |
| C3 | -0.822 | -0.024 | -1.485 |
| C4 | -0.233 | -0.421 | -0.240 |
| N5 | -0.357 | -1.709 | 0.109 |
| C6 | 0.197 | -2.052 | 1.271 |
| C7 | 0.866 | -1.149 | 2.084 |
| C8 | 0.932 | 0.156 | 1.621 |
| C9 | 1.621 | 1.254 | 2.374 |
| F10 | 2.156 | 0.778 | 3.555 |
| N11 | 0.387 | 0.533 | 0.466 |
| H12 | -1.403 | 0.245 | -4.632 |
| H13 | -2.966 | 0.398 | -3.831 |
| H14 | -1.882 | 1.788 | -3.920 |
| H15 | 0.098 | -3.090 | 1.556 |
| H16 | 1.312 | -1.437 | 3.022 |
| H17 | 2.426 | 1.667 | 1.769 |
| H18 | 0.910 | 2.045 | 2.608 |

SMILES: CC#Cc1nccc(CF)n1

| atom | x (Å) | y (Å) | z (Å) |
| --- | --- | --- | --- |
| C1 | 0.152 | -1.995 | 0.632 |
| C2 | 0.352 | -0.782 | 1.142 |
| C3 | 0.388 | 0.499 | 0.352 |
| Si4 | 2.135 | 1.226 | 0.339 |
| N5 | -0.055 | 0.415 | -1.025 |
| C6 | -1.390 | 0.213 | -1.340 |
| C7 | -2.408 | 0.217 | -0.474 |
| Cl8 | -4.039 | 0.088 | -1.034 |
| H9 | -0.054 | -2.137 | -0.420 |
| H10 | 0.168 | -2.872 | 1.260 |
| H11 | 0.539 | -0.673 | 2.205 |
| H12 | -0.245 | 1.240 | 0.854 |
| H13 | 2.930 | 0.437 | -0.625 |
| H14 | 2.737 | 1.120 | 1.682 |
| H15 | 2.099 | 2.637 | -0.086 |
| H16 | 0.589 | -0.022 | -1.662 |
| H17 | -1.588 | 0.097 | -2.397 |
| H18 | -2.307 | 0.291 | 0.595 |

SMILES: C=C[C@@H]([SiH3])N/C=C/Cl

| atom | x (Å) | y (Å) | z (Å) |
| --- | --- | --- | --- |
| C1 | 2.420 | -1.909 | -0.935 |
| O2 | 1.134 | -1.347 | -0.642 |
| C3 | 1.178 | -0.131 | -0.097 |
| O4 | 2.193 | 0.481 | 0.143 |
| C5 | -0.161 | 0.396 | 0.184 |
| C6 | -1.438 | -0.094 | 0.004 |
| C7 | -2.268 | 0.933 | 0.493 |
| S8 | -4.017 | 0.913 | 0.542 |
| N9 | -1.562 | 1.974 | 0.938 |
| N10 | -0.286 | 1.620 | 0.739 |
| H11 | 2.953 | -1.277 | -1.639 |
| H12 | 2.218 | -2.882 | -1.365 |
| H13 | 3.003 | -2.003 | -0.023 |
| H14 | -1.718 | -1.043 | -0.413 |
| H15 | -4.114 | 2.134 | 1.080 |
| H16 | 0.465 | 2.238 | 0.988 |

SMILES: COC(=O)c1cc(S)n[nH]1

| atom | x (Å) | y (Å) | z (Å) |
| --- | --- | --- | --- |
| N1 | 0.870 | -3.962 | 0.761 |
| C2 | 1.587 | -2.908 | 1.202 |
| O3 | 2.801 | -2.853 | 1.154 |
| C4 | 0.800 | -1.745 | 1.828 |
| O5 | 1.709 | -0.787 | 2.275 |
| C6 | -0.187 | -1.185 | 0.850 |
| C7 | -0.121 | 0.048 | 0.348 |
| C8 | -1.151 | 0.494 | -0.622 |
| O9 | -2.064 | -0.224 | -0.997 |
| C10 | -1.044 | 1.861 | -1.138 |
| C11 | -1.823 | 2.550 | -2.021 |
| C12 | -1.239 | 3.841 | -2.142 |
| C13 | -0.151 | 3.839 | -1.327 |
| O14 | -0.013 | 2.647 | -0.707 |
| H15 | 1.358 | -4.697 | 0.282 |
| H16 | -0.129 | -3.925 | 0.695 |
| H17 | 0.245 | -2.160 | 2.679 |
| H18 | 2.582 | -1.142 | 2.048 |
| H19 | -1.012 | -1.818 | 0.538 |
| H20 | 0.665 | 0.726 | 0.641 |
| H21 | -2.700 | 2.163 | -2.506 |
| H22 | -1.575 | 4.661 | -2.751 |
| H23 | 0.593 | 4.580 | -1.092 |

SMILES: NC(=O)[C@@H](O)/C=C/C(=O)c1ccco1